Computed electron affinities of radicals (gas phase, 298.15 K, ±1.8 kJ/mol)

radical: anion, electron affinity (kJ/mol)
- O=C([CH]S)C=CO: O=C(C=CO)[CH-]S, 202
- [O]C1Cc2ccccc21: [O-]C1Cc2ccccc21, 220
- O=C(C=CO)C[S]: O=C(C=CO)C[S-], 253
- [O]C=CC(=O)CS: O=C(C=C[O-])CS, 312